**Calculated conformers of CS[C@H]1CO[C@@H](C(F)(F)F)C1 (gas phase, atoms numbered as in the SMILES, hydrogens last, from a machine-learned potential, ±0.4 kJ/mol)**

conformer: shape | energy above the lowest (kJ/mol)
- 1: C1-S2-C3-C4 72°; O5-C6-C7-F8 179° | 0.0
- 2: C1-S2-C3-C4 -67°; O5-C6-C7-F8 180° | 1.7
- 3: C1-S2-C3-C4 176°; O5-C6-C7-F8 -61° | 1.7
- 4: C1-S2-C3-C4 -55°; O5-C6-C7-F8 -180° | 5.3
- 5: C1-S2-C3-C4 75°; O5-C6-C7-F8 64° | 8.3